**Computed conformers (gas phase, atoms numbered as in the SMILES, hydrogens last, ±0.4 kJ/mol)**

**CC(=O)N[C@@H]1CCNC[C@]1(C)[N+](=O)[O-]**

conformer: shape, ΔE (kJ/mol)
1: C1-C2-N4-C5 180°; C2-N4-C5-C6 -126°; C9-C10-N12-O13 -130°; N4 on C5 equatorial; C11 on C10 equatorial; N12 on C10 axial; hydrogen bond N4-H···O13 2.24 Å, 0.00
2: C1-C2-N4-C5 -178°; C2-N4-C5-C6 -128°; C9-C10-N12-O13 -141°; N4 on C5 equatorial; C11 on C10 equatorial; N12 on C10 axial; hydrogen bond N4-H···O13 2.24 Å, 1.36
3: C1-C2-N4-C5 -176°; C2-N4-C5-C6 -78°; C9-C10-N12-O13 -18°; N4 on C5 axial; C11 on C10 axial; N12 on C10 equatorial, 16.49
4: C1-C2-N4-C5 -175°; C2-N4-C5-C6 -79°; C9-C10-N12-O13 156°; N4 on C5 axial; C11 on C10 axial; N12 on C10 equatorial; hydrogen bond N4-H···O14 2.23 Å, 20.26
5: C1-C2-N4-C5 -3°; C2-N4-C5-C6 -111°; C9-C10-N12-O13 53°; N4 on C5 equatorial; C11 on C10 equatorial; N12 on C10 axial; hydrogen bond N4-H···O14 2.22 Å, 21.05

**CC(=O)N[C@@H]1CCNCC[C@@H]1C#CF**

1: C1-C2-N4-C5 -174°; C2-N4-C5-C6 -157°, 0.00
2: C1-C2-N4-C5 175°; C2-N4-C5-C6 -83°, 2.47
3: C1-C2-N4-C5 -174°; C2-N4-C5-C6 -161°, 4.46
4: C1-C2-N4-C5 179°; C2-N4-C5-C6 -82°, 8.09
5: C1-C2-N4-C5 -176°; C2-N4-C5-C6 -151°, 9.19

**CC(=O)N[C@@H]1CCNCC[C@H]1C#CF**

1: C1-C2-N4-C5 170°; C2-N4-C5-C6 62°, 0.00
2: C1-C2-N4-C5 175°; C2-N4-C5-C6 62°, 0.10
3: C1-C2-N4-C5 -171°; C2-N4-C5-C6 -141°, 1.18
4: C1-C2-N4-C5 -176°; C2-N4-C5-C6 -142°; hydrogen bond N4-H···N8 2.09 Å, 2.43
5: C1-C2-N4-C5 -175°; C2-N4-C5-C6 -76°, 2.95

**CC(=O)N[C@@H]1CCNc2nc3ccccc3nc2C1**

1: C1-C2-N4-C5 179°; C2-N4-C5-C6 -75°, 0.00
2: C1-C2-N4-C5 -176°; C2-N4-C5-C6 -152°, 3.44
3: C1-C2-N4-C5 -178°; C2-N4-C5-C6 -74°, 3.78
4: C1-C2-N4-C5 177°; C2-N4-C5-C6 66°, 8.39
5: C1-C2-N4-C5 -176°; C2-N4-C5-C6 -156°, 8.43

**CC(=O)N[C@@H]1CCO[C@H](NCNC(=O)NC2CCCCC2)CC1**

1: C1-C2-N4-C5 -179°; C2-N4-C5-C6 -158°; O8-C9-N10-C11 67°; C9-N10-C11-N12 -107°; N10-C11-N12-C13 107°; N15 on C16 equatorial; hydrogen bond N15-H···O8 1.95 Å, 0.00
2: C1-C2-N4-C5 180°; C2-N4-C5-C6 -78°; O8-C9-N10-C11 -61°; C9-N10-C11-N12 -167°; N10-C11-N12-C13 -69°; N15 on C16 equatorial, 6.52
3: C1-C2-N4-C5 12°; C2-N4-C5-C6 -145°; O8-C9-N10-C11 -58°; C9-N10-C11-N12 180°; N10-C11-N12-C13 77°; N15 on C16 equatorial; hydrogen bond N15-H···N10 2.13 Å, 10.85
4: C1-C2-N4-C5 179°; C2-N4-C5-C6 -77°; O8-C9-N10-C11 62°; C9-N10-C11-N12 81°; N10-C11-N12-C13 -93°, 12.06
5: C1-C2-N4-C5 -8°; C2-N4-C5-C6 67°; O8-C9-N10-C11 80°; C9-N10-C11-N12 -72°; N10-C11-N12-C13 89°; N15 on C16 equatorial, 16.10

**CC(=O)N[C@@H]1CCO[C@@H]1N**

1: C1-C2-N4-C5 -177°; C2-N4-C5-C6 -79°; O8-C9-N10-H21 69°, 0.00
2: C1-C2-N4-C5 -179°; C2-N4-C5-C6 -78°; O8-C9-N10-H21 -48°, 0.00
3: C1-C2-N4-C5 -179°; C2-N4-C5-C6 -79°; O8-C9-N10-H21 -48°, 1.23
4: C1-C2-N4-C5 177°; C2-N4-C5-C6 -102°; O8-C9-N10-H21 -63°, 9.65
5: C1-C2-N4-C5 -173°; C2-N4-C5-C6 -77°; O8-C9-N10-H21 158°; hydrogen bond N4-H···N10 2.15 Å, 9.86